## Geometry, calculated (gas phase, Å, at the energy minimum)

### C=C(C)[C@@H](Cl)CCSC, C7H13ClS

Rotational constants (GHz): 1.599, 0.693, 0.578

22
C7H13ClS
Cl -2.767 0.390 0.635
C -0.589 -0.788 -0.444
S 1.846 -1.229 0.899
H -0.583 0.215 1.458
H 1.338 0.009 -1.017
H -2.024 2.137 -1.495
H 0.679 3.409 0.374
H 0.612 2.117 1.697
C 0.920 -0.917 -0.622
H 1.840 -3.243 2.124
C -0.937 2.142 -1.416
H 0.203 -2.887 1.563
C -0.501 1.714 -0.047
C 1.253 -2.886 1.281
H 1.411 -3.552 0.435
H -1.054 -0.657 -1.423
C 0.306 2.453 0.717
H 1.146 -1.713 -1.333
H -1.003 -1.703 -0.022
C -0.968 0.379 0.456
H -0.553 1.466 -2.182
H -0.574 3.143 -1.637

### CS(=O)(=O)/C(CC#N)=N\O, C4H6N2O3S

Rotational constants (GHz): 1.592, 1.053, 0.818

16
C4H6N2O3S
S 0.093 -0.376 -1.241
O 1.655 1.716 -0.000
N 1.377 0.732 0.927
H -1.403 0.910 -2.428
O 1.205 -0.206 -2.117
H -1.818 0.861 -0.688
C 0.668 -0.221 0.463
C -1.016 0.979 -1.413
O -0.665 -1.591 -1.253
H 0.408 -2.291 0.949
C 0.266 -1.317 1.413
H -0.463 1.902 -1.269
H 2.208 2.324 0.497
N -2.253 -1.007 2.069
C -1.145 -1.172 1.784
H 0.882 -1.243 2.307

### COC(=O)COC(=O)CC(C)C, C8H14O4

Rotational constants (GHz): 1.882, 0.478, 0.433

26
C8H14O4
O 0.326 1.951 0.090
H 0.858 -1.300 1.376
H 0.814 -3.781 1.551
C 1.447 -3.282 0.818
H 1.882 -1.765 -1.460
C -1.135 -0.701 -0.376
C -0.512 -2.034 -0.090
H -1.006 5.238 -0.912
H 1.477 -0.193 -0.757
O -1.354 -0.232 -1.462
H -2.745 1.269 -0.149
H -1.137 -2.560 0.633
H 2.836 -1.118 -0.123
H 0.122 3.990 -1.511
H 1.494 -3.912 -0.073
C -0.847 2.205 0.120
C 0.912 -1.901 0.466
C -1.936 1.260 0.579
C -0.427 4.361 -0.651
H -0.499 -2.597 -1.022
C 1.827 -1.198 -0.528
O -1.382 3.382 -0.219
H -2.309 1.593 1.544
H 2.454 -3.213 1.230
O -1.431 -0.045 0.774
H 0.271 4.583 0.152

### CP(C)c1cnc(NOC#N)n1C(F)F, C7H9F2N4OP

Rotational constants (GHz): 1.012, 0.360, 0.300

24
C7H9F2N4OP
N -4.622 2.090 -1.148
H 1.549 -1.687 2.724
N 0.393 2.101 0.860
P 0.794 -1.924 0.423
N -1.470 2.696 -0.541
C -3.718 2.380 -0.480
C -1.569 -0.159 -1.114
H -1.123 3.629 -0.341
H 1.891 0.866 1.745
H 2.429 -2.942 1.853
C 1.943 -2.042 -1.008
C -0.575 1.795 0.039
F -2.400 -0.919 -0.384
H 2.857 -1.245 1.600
C 2.030 -1.931 1.779
C 1.039 0.912 1.091
C 0.452 -0.133 0.414
H 2.378 -3.041 -1.006
H 1.391 -1.913 -1.936
H -2.138 0.595 -1.652
F -0.948 -0.973 -1.990
O -2.725 2.681 0.297
H 2.740 -1.302 -0.950
N -0.598 0.464 -0.276

### CN(C=O)CC#N, C4H6N2O

Rotational constants (GHz): 4.363, 1.904, 1.488

13
C4H6N2O
N -1.448 -2.592 -0.550
H -1.343 1.433 0.731
H -0.627 1.976 -0.792
O 2.507 -0.013 -0.318
C -0.738 -1.885 0.024
C -0.907 1.101 -0.211
H -0.291 -0.769 1.734
H 1.473 1.594 -1.008
N 0.272 0.299 0.024
C 0.133 -0.943 0.744
H 1.127 -1.374 0.852
H -1.654 0.535 -0.767
C 1.496 0.639 -0.464

### Cc1sccc1/C=N/O, C6H7NOS

Rotational constants (GHz): 3.000, 0.835, 0.656

16
C6H7NOS
C -0.090 0.271 -0.197
C -0.527 1.433 -0.904
C 0.867 -0.697 -0.705
H 2.593 -1.375 -3.015
H -0.754 -1.894 1.682
C -0.673 0.153 1.044
O 2.280 -1.590 -2.134
C -0.470 -0.917 2.072
S -1.745 1.460 1.337
H 1.144 -1.553 -0.096
H -1.074 -0.723 2.955
N 1.388 -0.544 -1.864
H 0.572 -0.967 2.385
C -1.423 2.168 -0.191
H -1.910 3.084 -0.479
H -0.178 1.690 -1.891